Relaxed molecules: calculated positions (Å); atoms in the order of the SMILES, hydrogens last

atom,x (Å),y (Å),z (Å)
N1,-4.773,-1.613,-3.044
C2,-3.653,-1.839,-2.842
C3,-2.278,-2.127,-2.602
C4,-1.450,-1.223,-2.044
C5,-0.051,-1.499,-1.798
C6,0.835,-0.638,-1.272
C7,0.576,0.770,-0.831
C8,0.815,0.945,0.651
C9,1.735,1.879,1.123
C10,1.941,2.046,2.489
C11,1.227,1.277,3.399
C12,0.309,0.339,2.938
C13,0.108,0.172,1.574
H14,-1.925,-3.106,-2.896
H15,-1.853,-0.259,-1.769
H16,0.294,-2.491,-2.068
H17,1.852,-0.986,-1.130
H18,1.248,1.438,-1.375
H19,-0.440,1.077,-1.077
H20,2.290,2.482,0.416
H21,2.657,2.776,2.838
H22,1.385,1.406,4.461
H23,-0.248,-0.264,3.642
H24,-0.601,-0.564,1.217

Bonds of each atom but hydrogen, with their lengths:
N1: C2 1.160
C2: N1 1.160, C3 1.425
C3: C2 1.425, C4 1.347, H14 1.081
C4: C3 1.347, C5 1.447, H15 1.080
C5: C4 1.447, C6 1.343, H16 1.084
C6: C5 1.343, C7 1.498, H17 1.084
C7: C6 1.498, C8 1.511, H18 1.093, H19 1.090
C8: C7 1.511, C9 1.393, C13 1.396
C9: C8 1.393, C10 1.392, H20 1.082
C10: C9 1.392, C11 1.389, H21 1.080
C11: C10 1.389, C12 1.391, H22 1.081
C12: C11 1.391, C13 1.389, H23 1.081
C13: C8 1.396, C12 1.389, H24 1.083

Double bonds: C3=C4, C5=C6
Triple bond: N1#C2
Aromatic bonds: C8:C9, C8:C13, C9:C10, C10:C11, C11:C12, C12:C13

SMILES: N#C/C=C/C=C\Cc1ccccc1


atom,x (Å),y (Å),z (Å)
O1,2.585,-1.022,2.818
C2,2.816,-1.633,1.801
C3,2.211,-1.320,0.468
Si4,3.490,-0.335,-0.538
C5,0.956,-0.516,0.545
C6,-0.031,-0.597,-0.357
C7,-1.278,0.174,-0.345
C8,-1.701,0.919,0.762
C9,-2.884,1.641,0.728
C10,-3.665,1.619,-0.423
Cl11,-5.145,2.513,-0.465
C12,-3.278,0.881,-1.531
C13,-2.090,0.164,-1.481
H14,3.547,-2.462,1.799
H15,2.069,-2.256,-0.081
H16,3.593,1.019,0.031
H17,4.805,-1.006,-0.480
H18,3.018,-0.277,-1.933
H19,0.899,0.175,1.377
H20,0.081,-1.284,-1.190
H21,-1.111,0.928,1.668
H22,-3.208,2.212,1.585
H23,-3.898,0.870,-2.415
H24,-1.784,-0.412,-2.344

Bonds of each atom but hydrogen, with their lengths:
O1: C2 1.209
C2: O1 1.209, C3 1.497, H14 1.105
C3: C2 1.497, Si4 1.902, C5 1.492, H15 1.094
Si4: C3 1.902, H16 1.472, H17 1.477, H18 1.474
C5: C3 1.492, C6 1.340, H19 1.083
C6: C5 1.340, C7 1.466, H20 1.086
C7: C6 1.466, C8 1.400, C13 1.396
C8: C7 1.400, C9 1.386, H21 1.081
C9: C8 1.386, C10 1.391, H22 1.080
C10: C9 1.391, Cl11 1.730, C12 1.386
Cl11: C10 1.730
C12: C10 1.386, C13 1.389, H23 1.080
C13: C7 1.396, C12 1.389, H24 1.082

Double bonds: O1=C2, C5=C6
Aromatic bonds: C7:C8, C7:C13, C8:C9, C9:C10, C10:C12, C12:C13

SMILES: O=C[C@H]([SiH3])/C=C/c1ccc(Cl)cc1


atom,x (Å),y (Å),z (Å)
N1,-4.951,4.274,-0.270
C2,-4.108,3.481,-0.213
C3,-3.065,2.500,-0.140
C4,-2.206,2.311,-1.224
C5,-1.203,1.357,-1.150
C6,-1.034,0.580,0.002
C7,0.015,-0.435,0.086
C8,0.041,-1.564,0.865
C9,1.217,-2.337,0.684
C10,2.083,-1.797,-0.227
C11,3.442,-2.299,-0.623
N12,4.576,-1.578,-0.048
S13,1.449,-0.332,-0.870
C14,-1.896,0.790,1.086
C15,-2.905,1.735,1.017
H16,-2.332,2.903,-2.118
H17,-0.556,1.200,-2.001
H18,-0.770,-1.845,1.519
H19,1.416,-3.265,1.200
H20,3.512,-3.343,-0.319
H21,3.550,-2.278,-1.707
H22,4.568,-0.614,-0.356
H23,4.489,-1.554,0.960
H24,-1.760,0.221,1.994
H25,-3.566,1.893,1.857

Bonds of each atom but hydrogen, with their lengths:
N1: C2 1.159
C2: N1 1.159, C3 1.434
C3: C2 1.434, C4 1.396, C15 1.396
C4: C3 1.396, C5 1.386, H16 1.080
C5: C4 1.386, C6 1.400, H17 1.080
C6: C5 1.400, C7 1.462, C14 1.401
C7: C6 1.462, C8 1.372, S13 1.727
C8: C7 1.372, C9 1.419, H18 1.079
C9: C8 1.419, C10 1.368, H19 1.080
C10: C9 1.368, C11 1.502, S13 1.721
C11: C10 1.502, N12 1.462, H20 1.090, H21 1.090
N12: C11 1.462, H22 1.012, H23 1.012
S13: C7 1.727, C10 1.721
C14: C6 1.401, C15 1.384, H24 1.080
C15: C3 1.396, C14 1.384, H25 1.081

Triple bond: N1#C2
Aromatic bonds: C3:C4, C3:C15, C4:C5, C5:C6, C6:C14, C7:C8, C7:S13, C8:C9, C9:C10, C10:S13, C14:C15

SMILES: N#Cc1ccc(-c2ccc(CN)s2)cc1


atom,x (Å),y (Å),z (Å)
S1,1.451,-0.832,-3.715
C2,1.392,-0.036,-2.160
N3,1.167,1.202,-2.028
C4,1.158,1.766,-0.700
O5,1.309,0.861,0.375
C6,0.195,0.184,0.795
C7,0.335,-0.520,1.990
C8,-0.734,-1.245,2.492
C9,-1.949,-1.275,1.811
C10,-2.078,-0.574,0.622
C11,-1.010,0.156,0.101
H12,1.214,0.283,-4.418
H13,1.566,-0.717,-1.328
H14,2.002,2.447,-0.625
H15,0.235,2.335,-0.582
H16,1.283,-0.479,2.508
H17,-0.619,-1.786,3.420
H18,-2.781,-1.842,2.203
H19,-3.011,-0.596,0.077
H20,-1.124,0.671,-0.841

Bonds of each atom but hydrogen, with their lengths:
S1: C2 1.748, H12 1.339
C2: S1 1.748, N3 1.265, H13 1.089
N3: C2 1.265, C4 1.443
C4: N3 1.443, O5 1.413, H14 1.087, H15 1.091
O5: C4 1.413, C6 1.370
C6: O5 1.370, C7 1.394, C11 1.391
C7: C6 1.394, C8 1.386, H16 1.081
C8: C7 1.386, C9 1.393, H17 1.080
C9: C8 1.393, C10 1.386, H18 1.080
C10: C9 1.386, C11 1.395, H19 1.081
C11: C6 1.391, C10 1.395, H20 1.080

Double bond: C2=N3
Aromatic bonds: C6:C7, C6:C11, C7:C8, C8:C9, C9:C10, C10:C11

SMILES: S/C=N/COc1ccccc1


atom,x (Å),y (Å),z (Å)
C1,-0.899,-0.376,-2.655
O2,0.254,0.177,-1.995
P3,0.133,1.559,-1.247
O4,-0.273,2.725,-2.025
C5,1.772,1.671,-0.505
C6,1.906,0.755,0.692
O7,1.947,1.180,1.828
N8,1.954,-0.579,0.387
C9,1.720,-1.539,1.413
O10,0.325,-1.627,1.767
C11,-0.469,-2.106,0.795
C12,-1.911,-2.058,1.193
O13,-0.053,-2.491,-0.271
O14,-0.854,1.175,-0.063
C15,-1.318,2.226,0.803
H16,-0.563,-1.284,-3.139
H17,-1.279,0.333,-3.386
H18,-1.663,-0.613,-1.920
H19,1.927,2.695,-0.175
H20,2.497,1.435,-1.284
H21,1.666,-0.849,-0.541
H22,2.059,-2.515,1.080
H23,2.212,-1.226,2.325
H24,-2.252,-1.029,1.082
H25,-2.489,-2.703,0.541
H26,-2.034,-2.345,2.233
H27,-0.515,2.528,1.474
H28,-2.136,1.811,1.381
H29,-1.664,3.069,0.212

Bonds of each atom but hydrogen, with their lengths:
C1: O2 1.439, H16 1.082, H17 1.087, H18 1.086
O2: C1 1.439, P3 1.576
P3: O2 1.576, O4 1.459, C5 1.803, O14 1.589
O4: P3 1.459
C5: P3 1.803, C6 1.513, H19 1.087, H20 1.090
C6: C5 1.513, O7 1.214, N8 1.369
O7: C6 1.214
N8: C6 1.369, C9 1.424, H21 1.008
C9: N8 1.424, O10 1.442, H22 1.086, H23 1.082
O10: C9 1.442, C11 1.343
C11: O10 1.343, C12 1.497, O13 1.207
C12: C11 1.497, H24 1.090, H25 1.084, H26 1.086
O13: C11 1.207
O14: P3 1.589, C15 1.439
C15: O14 1.439, H27 1.089, H28 1.084, H29 1.086

Double bonds: P3=O4, C6=O7, C11=O13

SMILES: COP(=O)(CC(=O)NCOC(C)=O)OC


atom,x (Å),y (Å),z (Å)
C1,-0.086,2.692,2.947
S2,-0.288,1.358,4.144
C3,-1.297,0.220,3.204
O4,-0.567,-0.518,2.217
C5,-0.662,-0.071,0.944
O6,-1.314,0.891,0.615
C7,0.130,-0.924,0.042
C8,0.150,-0.670,-1.271
C9,0.892,-1.449,-2.261
C10,1.464,-0.727,-3.461
C11,0.284,-1.624,-3.635
H12,-1.052,3.035,2.588
H13,0.416,3.500,3.474
H14,0.526,2.377,2.107
H15,-2.119,0.744,2.726
H16,-1.666,-0.517,3.911
H17,0.677,-1.745,0.484
H18,-0.429,0.173,-1.631
H19,1.467,-2.280,-1.879
H20,1.303,0.340,-3.513
H21,2.421,-1.065,-3.826
H22,-0.680,-1.167,-3.805
H23,0.430,-2.577,-4.118

Bonds of each atom but hydrogen, with their lengths:
C1: S2 1.804, H12 1.086, H13 1.087, H14 1.086
S2: C1 1.804, C3 1.788
C3: S2 1.788, O4 1.432, H15 1.086, H16 1.086
O4: C3 1.432, C5 1.353
C5: O4 1.353, O6 1.208, C7 1.473
O6: C5 1.208
C7: C5 1.473, C8 1.337, H17 1.081
C8: C7 1.337, C9 1.462, H18 1.084
C9: C8 1.462, C10 1.513, C11 1.513, H19 1.080
C10: C9 1.513, C11 1.492, H20 1.080, H21 1.079
C11: C9 1.513, C10 1.492, H22 1.080, H23 1.078

Double bonds: C5=O6, C7=C8

SMILES: CSCOC(=O)/C=C/C1CC1